## Computed conformers (gas phase, atoms numbered as in the SMILES, hydrogens last, machine-learned potential, ±0.1 kcal/mol)

### O=C(c1cccnc1)n1nnnc1/C=C\C1CCCC1

conformer: shape | relative energy (kcal/mol)
- 1: O1-C2-C3-C4 152°; O1-C2-N9-N10 156°; N12-C13-C14-C15 19°; C14-C15-C16-C17 146° | 0.00
- 2: O1-C2-C3-C4 -150°; O1-C2-N9-N10 -156°; N12-C13-C14-C15 16°; C14-C15-C16-C17 -96° | 0.01
- 3: O1-C2-C3-C4 -150°; O1-C2-N9-N10 -155°; N12-C13-C14-C15 -21°; C14-C15-C16-C17 -143° | 0.02
- 4: O1-C2-C3-C4 -25°; O1-C2-N9-N10 154°; N12-C13-C14-C15 19°; C14-C15-C16-C17 145° | 0.19
- 5: O1-C2-C3-C4 -24°; O1-C2-N9-N10 154°; N12-C13-C14-C15 19°; C14-C15-C16-C17 146° | 0.22

### O=C(c1cccs1)N(O)[C@H](CB(O)O)S[C@@H]1CCNCN1

- 1: O1-C2-C3-C4 170°; O1-C2-N8-O9 -178°; C2-N8-O9-H25 -87°; C2-N8-C10-C11 -118°; N8-C10-C11-B12 69°; S15 on C16 equatorial; hydrogen bond O9-H···N21 1.77 Å; hydrogen bond O14-H···O1 1.92 Å | 0.00
- 2: O1-C2-C3-C4 -1°; O1-C2-N8-O9 169°; C2-N8-O9-H25 -97°; C2-N8-C10-C11 -148°; N8-C10-C11-B12 169°; S15 on C16 equatorial | 6.93
- 3: O1-C2-C3-C4 -1°; O1-C2-N8-O9 167°; C2-N8-O9-H25 -75°; C2-N8-C10-C11 -140°; N8-C10-C11-B12 174°; hydrogen bond O9-H···N21 1.82 Å | 9.48
- 4: O1-C2-C3-C4 -1°; O1-C2-N8-O9 175°; C2-N8-O9-H25 -100°; C2-N8-C10-C11 60°; N8-C10-C11-B12 53°; hydrogen bond O9-H···O13 1.99 Å; hydrogen bond N21-H···O9 2.29 Å | 15.34
- 5: O1-C2-C3-C4 -1°; O1-C2-N8-O9 -168°; C2-N8-O9-H25 -130°; C2-N8-C10-C11 -151°; N8-C10-C11-B12 -78°; S15 on C16 equatorial; hydrogen bond O9-H···O13 1.87 Å | 16.96

### O=C(c1ccncc1)[C@H](/C=N/O)c1ccccc1

- 1: O1-C2-C3-C4 -5°; O1-C2-C9-C10 17°; C2-C9-C10-N11 123°; C10-N11-O12-H25 179°; C2-C9-C13-C14 42° | 0.00
- 2: O1-C2-C3-C4 2°; O1-C2-C9-C10 16°; C2-C9-C10-N11 -131°; C10-N11-O12-H25 -179°; C2-C9-C13-C14 45° | 1.63
- 3: O1-C2-C3-C4 -166°; O1-C2-C9-C10 91°; C2-C9-C10-N11 113°; C10-N11-O12-H25 -179°; C2-C9-C13-C14 -116° | 1.64
- 4: O1-C2-C3-C4 15°; O1-C2-C9-C10 87°; C2-C9-C10-N11 110°; C10-N11-O12-H25 -179°; C2-C9-C13-C14 -115° | 1.65

### O=C(c1ccncc1)[C@H](/C=N\O)c1ccccc1

- 1: O1-C2-C3-C4 -4°; O1-C2-C9-C10 18°; C2-C9-C10-N11 150°; C10-N11-O12-H25 -178°; C2-C9-C13-C14 -139° | 0.00
- 2: O1-C2-C3-C4 -154°; O1-C2-C9-C10 41°; C2-C9-C10-N11 68°; C10-N11-O12-H25 -177°; C2-C9-C13-C14 -116° | 0.88
- 3: O1-C2-C3-C4 15°; O1-C2-C9-C10 -121°; C2-C9-C10-N11 148°; C10-N11-O12-H25 -178°; C2-C9-C13-C14 -40° | 2.59

### O=C(c1ccncc1)c1ncc(/C=C/Br)s1

- 1: O1-C2-C3-C4 160°; O1-C2-C9-N10 175°; C11-C12-C13-C14 -179° | 0.00
- 2: O1-C2-C3-C4 3°; O1-C2-C9-N10 -179°; C11-C12-C13-C14 -26° | 1.42
- 3: O1-C2-C3-C4 -147°; O1-C2-C9-N10 24°; C11-C12-C13-C14 -178° | 5.15
- 4: O1-C2-C3-C4 -34°; O1-C2-C9-N10 -20°; C11-C12-C13-C14 -23° | 6.50

### O=C(c1ccncn1)[C@H]([C@H]1C[C@@H]1CCc1nncs1)C(F)(F)F

- 1: O1-C2-C3-C4 -4°; O1-C2-C9-C10 82°; C2-C9-C10-C11 86°; C11-C12-C13-C14 -152°; C12-C13-C14-C15 178° | 0.00
- 2: O1-C2-C3-C4 11°; O1-C2-C9-C10 38°; C2-C9-C10-C11 84°; C11-C12-C13-C14 78°; C12-C13-C14-C15 61° | 0.98
- 3: O1-C2-C3-C4 10°; O1-C2-C9-C10 43°; C2-C9-C10-C11 87°; C11-C12-C13-C14 -155°; C12-C13-C14-C15 -64° | 1.09
- 4: O1-C2-C3-C4 1°; O1-C2-C9-C10 83°; C2-C9-C10-C11 -47°; C11-C12-C13-C14 87°; C12-C13-C14-C15 -62° | 1.69
- 5: O1-C2-C3-C4 -10°; O1-C2-C9-C10 -111°; C2-C9-C10-C11 75°; C11-C12-C13-C14 -152°; C12-C13-C14-C15 -179° | 2.68